# Geometry (computed, isolated molecules, Å, at the energy minimum)

## O=C1N[C@H]([N+](=O)[O-])[C@H]1c1ccc(C(F)(F)F)cc1, C10H7F3N2O3

25
O=C1N[C@H]([N+](=O)[O-])[C@H]1c1ccc(C(F)(F)F)cc1 C10H7F3N2O3
C 2.20 -1.63 0.58
H -2.14 2.21 -0.78
H 1.87 0.00 -1.79
O 2.10 -2.53 1.36
F -4.42 1.84 0.05
C -2.09 -0.77 0.84
O 4.66 0.54 -0.66
C -1.74 1.32 -0.31
C -0.37 1.13 -0.24
H -2.76 -1.50 1.27
N 2.88 -1.49 -0.61
H 0.31 1.87 -0.65
O 3.13 2.02 -1.09
C -0.71 -0.96 0.91
C 2.43 -0.17 -0.88
H 3.54 -2.08 -1.09
F -4.57 -0.04 -0.98
C 1.64 -0.20 0.45
N 3.52 0.88 -0.88
H -0.31 -1.85 1.39
F -4.73 0.02 1.16
C -4.08 0.55 0.12
C 0.15 -0.02 0.37
C -2.60 0.37 0.23
H 2.08 0.47 1.19

Rotational constants (GHz): 0.971, 0.186, 0.164

## O=[N+]([O-])c1ccc(-c2ccnc(O)c2)cc1, C11H8N2O3

24
O=[N+]([O-])c1ccc(-c2ccnc(O)c2)cc1 C11H8N2O3
C 1.05 0.47 0.37
H -3.53 0.93 -0.29
H 0.51 -1.86 -0.89
C 3.18 0.12 1.39
H 2.95 3.26 0.66
C 1.41 1.82 0.26
H 0.75 2.54 -0.20
O -4.05 -2.46 -2.06
O -4.98 -0.64 -1.34
N -4.01 -1.37 -1.52
H -1.70 -2.66 -1.70
C -0.26 -0.01 -0.12
H -1.33 1.74 0.54
H 4.82 -0.20 2.21
C -0.37 -1.25 -0.74
C -2.71 -0.90 -1.03
C 1.96 -0.40 0.95
O 4.05 -0.73 1.96
C -1.40 0.78 0.04
N 3.53 1.39 1.30
C -1.60 -1.71 -1.20
C 2.64 2.22 0.74
C -2.64 0.34 -0.41
H 1.74 -1.45 1.09

Rotational constants (GHz): 1.848, 0.220, 0.201